# Calculated geometry (gas phase, Å, at the energy minimum)

## C[C@@]1(S(N)(=O)=O)O[C@@H](N)CCS1, C5H12N2O3S2

Rotational constants (GHz): 1.062, 0.683, 0.585

24
C[C@@]1(S(N)(=O)=O)O[C@@H](N)CCS1
C 1.82 -1.33 0.91
C 0.92 -0.35 0.18
S 0.88 -0.83 -1.59
N 0.18 -2.31 -1.55
O -0.02 0.06 -2.26
O 2.22 -1.00 -2.04
O -0.35 -0.46 0.74
C -1.40 0.50 0.42
N -2.55 0.16 1.20
C -0.97 1.92 0.71
C 0.25 2.32 -0.11
S 1.68 1.29 0.29
H 1.42 -2.33 0.81
H 1.83 -1.04 1.96
H 2.83 -1.29 0.51
H -0.75 -2.31 -1.94
H 0.79 -3.01 -1.97
H -1.65 0.39 -0.64
H -2.33 0.21 2.18
H -2.85 -0.78 1.00
H -1.80 2.57 0.47
H -0.75 2.01 1.77
H 0.05 2.27 -1.18
H 0.56 3.33 0.14

## C[C@@]1(S(N)(=O)=O)O[C@H](N)CCS1, C5H12N2O3S2

Rotational constants (GHz): 1.172, 0.620, 0.517

24
C[C@@]1(S(N)(=O)=O)O[C@H](N)CCS1
C 1.31 -0.69 1.49
C 0.92 -0.19 0.11
S 2.12 -0.87 -1.08
N 1.53 -0.51 -2.56
O 3.33 -0.13 -0.92
O 2.08 -2.28 -0.94
O -0.31 -0.67 -0.35
C -1.49 -0.26 0.39
N -2.62 -0.98 -0.10
C -1.69 1.23 0.26
C -0.51 2.01 0.81
S 1.05 1.63 -0.03
H 0.72 -0.20 2.26
H 2.36 -0.46 1.68
H 1.16 -1.77 1.54
H 0.64 -0.96 -2.71
H 1.49 0.49 -2.72
H -1.34 -0.54 1.44
H -2.78 -0.76 -1.08
H -2.47 -1.97 -0.02
H -2.60 1.50 0.80
H -1.84 1.46 -0.80
H -0.65 3.08 0.66
H -0.40 1.84 1.88

## C[C@@]1(S)C[C@@](C(=O)S)(C(=O)[N+](=O)[O-])C[C@H]1[C@H](N)CO, C10H16N2O5S2

Rotational constants (GHz): 0.378, 0.319, 0.212

35
C[C@@]1(S)C[C@@](C(=O)S)(C(=O)[N+](=O)[O-])C[C@H]1[C@H](N)CO
C -2.40 -0.83 -1.48
C -1.76 -0.12 -0.30
S -3.15 0.79 0.50
C -1.13 -1.11 0.69
C 0.03 -0.34 1.39
C -0.33 -0.16 2.88
O -0.86 0.84 3.30
S -0.03 -1.58 3.91
C 1.29 -1.18 1.28
O 1.39 -2.35 1.20
N 2.60 -0.38 1.53
O 2.51 0.49 2.38
O 3.59 -0.72 0.92
C 0.12 1.02 0.67
C -0.62 0.86 -0.65
C 0.32 0.39 -1.77
N 1.19 -0.69 -1.31
C 1.20 1.55 -2.22
O 2.02 1.07 -3.27
H -2.82 -0.12 -2.19
H -1.67 -1.45 -2.00
H -3.21 -1.48 -1.14
H -2.49 1.20 1.59
H -0.71 -1.97 0.17
H -1.85 -1.49 1.40
H -0.54 -0.98 4.99
H 1.15 1.35 0.54
H -0.37 1.76 1.30
H -1.07 1.81 -0.97
H -0.27 0.10 -2.65
H 0.75 -1.59 -1.43
H 2.03 -0.70 -1.87
H 1.81 1.90 -1.38
H 0.56 2.37 -2.56
H 2.69 1.72 -3.46

## C[C@@]1(S)C[C@@H]2CC[C@@H]2C[C@@H]1C(=O)Oc1nocc1C(=O)[Si](C)(C)C, C17H25NO4SSi

Rotational constants (GHz): 0.410, 0.121, 0.105

49
C[C@@]1(S)C[C@@H]2CC[C@@H]2C[C@@H]1C(=O)Oc1nocc1C(=O)[Si](C)(C)C
C 0.39 -2.44 0.54
C 1.63 -1.66 0.13
S 2.04 -0.46 1.45
C 2.81 -2.65 0.01
C 4.04 -2.17 -0.73
C 5.04 -1.14 -0.16
C 5.21 -0.60 -1.60
C 3.85 -1.23 -1.95
C 2.69 -0.26 -1.73
C 1.44 -1.00 -1.26
C 0.21 -0.13 -1.32
O -0.90 -0.48 -1.62
O 0.50 1.18 -1.03
C -0.54 2.05 -1.10
N -0.48 3.02 -1.96
O -1.64 3.76 -1.77
C -2.36 3.19 -0.80
C -1.73 2.09 -0.30
C -2.17 1.21 0.80
O -1.37 0.42 1.29
Si -3.96 1.26 1.49
C -4.26 2.92 2.30
C -4.05 -0.12 2.74
C -5.14 0.99 0.07
H 0.60 -3.01 1.44
H 0.11 -3.14 -0.26
H -0.46 -1.79 0.73
H 0.81 0.06 1.55
H 3.07 -3.01 1.01
H 2.41 -3.52 -0.54
H 4.61 -3.04 -1.06
H 4.56 -0.40 0.48
H 5.93 -1.53 0.34
H 6.03 -1.10 -2.12
H 5.31 0.48 -1.74
H 3.75 -1.72 -2.92
H 2.96 0.48 -0.98
H 2.49 0.29 -2.65
H 1.21 -1.82 -1.95
H -3.29 3.68 -0.56
H -3.50 3.12 3.05
H -4.25 3.74 1.59
H -5.23 2.92 2.80
H -3.82 -1.08 2.27
H -3.34 0.04 3.54
H -5.05 -0.18 3.17
H -6.17 0.95 0.43
H -5.08 1.78 -0.67
H -4.93 0.04 -0.43

## C[C@@]1(S)C[C@@H]2CC[C@H]2C[C@H]1C(=O)Oc1nocc1C(=O)[Si](C)(C)C, C17H25NO4SSi

Rotational constants (GHz): 0.333, 0.121, 0.097

49
C[C@@]1(S)C[C@@H]2CC[C@H]2C[C@H]1C(=O)Oc1nocc1C(=O)[Si](C)(C)C
C 0.98 -3.23 -1.35
C 1.43 -2.01 -2.16
S 3.25 -2.02 -2.00
C 1.03 -2.16 -3.65
C -0.47 -1.99 -3.73
C -1.39 -1.75 -4.94
C -2.24 -0.85 -3.99
C -0.93 -0.64 -3.20
C -0.66 -0.48 -1.72
C 0.88 -0.66 -1.59
C 1.28 -0.45 -0.15
O 0.95 -1.11 0.79
O 2.08 0.66 -0.03
C 2.35 1.05 1.24
N 3.58 1.08 1.64
O 3.52 1.57 2.94
C 2.25 1.80 3.26
C 1.42 1.50 2.23
C -0.04 1.65 2.13
O -0.59 1.50 1.05
Si -1.12 2.08 3.67
C -0.68 3.80 4.24
C -0.79 0.83 5.01
C -2.88 2.00 3.08
H 1.41 -3.22 -0.35
H -0.10 -3.25 -1.24
H 1.30 -4.14 -1.87
H 3.48 -0.95 -2.77
H 1.39 -3.13 -4.00
H 1.53 -1.39 -4.24
H -0.96 -2.76 -3.13
H -1.88 -2.60 -5.41
H -0.91 -1.14 -5.71
H -2.73 0.03 -4.40
H -2.95 -1.45 -3.43
H -0.36 0.13 -3.74
H -0.93 0.50 -1.32
H -1.18 -1.23 -1.13
H 1.35 0.14 -2.17
H 2.08 2.18 4.26
H -0.81 4.53 3.43
H 0.35 3.88 4.60
H -1.34 4.11 5.06
H -1.42 1.03 5.88
H 0.25 0.85 5.35
H -1.01 -0.18 4.67
H -3.57 2.22 3.90
H -3.11 1.00 2.70
H -3.06 2.71 2.28

## C[C@@]1(S)CC[C@@H](C#N)CC[C@@H]1/C=N/c1nc(N)cc(CN)n1, C15H22N6S

Rotational constants (GHz): 0.541, 0.107, 0.098

44
C[C@@]1(S)CC[C@@H](C#N)CC[C@@H]1/C=N/c1nc(N)cc(CN)n1
C -2.47 -1.09 -0.26
C -1.30 -1.52 -1.15
S -0.36 -2.87 -0.32
C -1.83 -2.19 -2.43
C -2.33 -1.24 -3.52
C -1.22 -0.88 -4.52
C -1.81 -0.25 -5.70
N -2.29 0.27 -6.62
C -0.12 0.03 -3.96
C 0.52 -0.45 -2.66
C -0.40 -0.30 -1.44
C 0.42 0.05 -0.24
N -0.01 0.85 0.65
C 0.84 1.11 1.74
N 2.07 1.54 1.46
C 2.84 1.83 2.52
N 4.08 2.32 2.25
C 2.38 1.67 3.83
C 1.09 1.21 3.99
C 0.48 0.96 5.34
N 1.25 1.56 6.42
N 0.29 0.94 2.94
H -3.06 -1.96 0.04
H -2.11 -0.58 0.63
H -3.11 -0.40 -0.81
H -0.30 -2.30 0.89
H -2.64 -2.86 -2.12
H -1.06 -2.84 -2.85
H -3.13 -1.73 -4.07
H -2.75 -0.33 -3.09
H -0.76 -1.82 -4.86
H 0.65 0.13 -4.73
H -0.54 1.03 -3.80
H 1.41 0.15 -2.50
H 0.87 -1.49 -2.75
H -1.07 0.55 -1.61
H 1.41 -0.41 -0.15
H 4.40 2.21 1.30
H 4.77 2.29 2.97
H 2.99 1.89 4.69
H 0.45 -0.12 5.49
H -0.56 1.29 5.28
H 1.12 2.56 6.43
H 0.93 1.21 7.31